## Acidities, computed (isolated molecules, 298.15 K, ±2 kJ/mol)

### CS(=O)(=O)N1CC(CN)CC1=O

ion formed                    atom  deprotonation enthalpy (kJ/mol)
CS(=O)(=O)N1CC(CN)[CH-]C1=O   C     1473
[CH2-]S(=O)(=O)N1CC(CN)CC1=O  C     1505
CS(=O)(=O)N1CC(C[NH-])CC1=O   N     1556

### CS(=O)(=O)N1CC(F)CC1=O

ion formed                   atom  deprotonation enthalpy (kJ/mol)
CS(=O)(=O)N1CC(F)[CH-]C1=O   C     1437
[CH2-]S(=O)(=O)N1CC(F)CC1=O  C     1492

### CS(=O)(=O)N1CC(O)CC1=O

ion formed                   atom  deprotonation enthalpy (kJ/mol)
CS(=O)(=O)N1CC(O)[CH-]C1=O   C     1447
CS(=O)(=O)N1CC([O-])CC1=O    O     1467
[CH2-]S(=O)(=O)N1CC(O)CC1=O  C     1491

### CSC1CC(=O)N(C#N)C1

ion formed              atom  deprotonation enthalpy (kJ/mol)
CSC1[CH-]C(=O)N(C#N)C1  C     1442

### CSC1CC(=O)N(C(=O)O)C1

ion formed                 atom  deprotonation enthalpy (kJ/mol)
CSC1CC(=O)N(C(=O)[O-])C1   O     1416
CSC1[CH-]C(=O)N(C(=O)O)C1  C     1422

### CSC1CC(=O)N(C(C)=O)C1

ion formed                 atom  deprotonation enthalpy (kJ/mol)
CSC1[CH-]C(=O)N(C(C)=O)C1  C     1463
[CH2-]C(=O)N1CC(SC)CC1=O   C     1512

### CSC1CC(=O)N(C(C)C)C1

ion formed                atom  deprotonation enthalpy (kJ/mol)
CSC1[CH-]C(=O)N(C(C)C)C1  C     1523

### CSC1CC(=O)N(C(N)=O)C1

ion formed                 atom  deprotonation enthalpy (kJ/mol)
CSC1[CH-]C(=O)N(C(N)=O)C1  C     1461
CSC1CC(=O)N(C([NH-])=O)C1  N     1494